Computed vibrations (gas phase, harmonic):

**CC[C@@H]1OCC[C@H]2CCCCC[C@@H]21, C12H22O**

Frequencies (harmonic, cm-1): 79, 87, 97, 150, 170, 212, 239, 252, 269, 303, 327, 335, 372, 377, 446, 476, 534, 536, 577, 675, 747, 765, 777, 820, 863, 875, 894, 906, 955, 965, 980, 991, 1032, 1040, 1050, 1063, 1089, 1103, 1110, 1119, 1138, 1152, 1177, 1187, 1206, 1215, 1234, 1255, 1279, 1297, 1305, 1308, 1322, 1325, 1331, 1347, 1366, 1375, 1378, 1387, 1394, 1401, 1403, 1408, 1414, 1417, 1421, 1480, 1490, 1491, 1492, 1494, 1502, 1508, 1512, 1513, 1521, 2985, 2991, 2997, 3012, 3014, 3022, 3023, 3026, 3033, 3033, 3041, 3047, 3055, 3058, 3060, 3071, 3073, 3081, 3084, 3100, 3113, 3128
Zero-point energy: 8.874 eV
Entropy at 298.15 K (vibrations below 60 cm^-1 counted as 60): 456.5 J/(mol K)
Rotational constants (GHz): 1.316, 0.556, 0.453

**CC[C@@H]1OCCC[C@@H]1F, C7H13FO**

Frequencies (harmonic, cm-1): 94, 116, 158, 194, 222, 296, 319, 359, 395, 457, 533, 578, 740, 773, 832, 862, 886, 912, 942, 1003, 1013, 1029, 1068, 1093, 1122, 1147, 1167, 1187, 1238, 1256, 1288, 1314, 1325, 1361, 1372, 1385, 1387, 1398, 1414, 1422, 1427, 1480, 1488, 1489, 1505, 1509, 1517, 2938, 2972, 3035, 3040, 3044, 3054, 3059, 3097, 3098, 3106, 3112, 3116, 3137
Zero-point energy: 5.324 eV
Entropy at 298.15 K (vibrations below 60 cm^-1 counted as 60): 384.5 J/(mol K)
Rotational constants (GHz): 2.541, 1.308, 1.000

**CC[C@@H]1OCCC[C@H]1F, C7H13FO**

Frequencies (harmonic, cm-1): 92, 108, 170, 195, 235, 278, 342, 392, 432, 445, 465, 530, 584, 769, 858, 875, 910, 931, 953, 992, 1043, 1066, 1077, 1110, 1141, 1149, 1172, 1200, 1222, 1250, 1289, 1313, 1324, 1339, 1349, 1382, 1394, 1399, 1413, 1416, 1437, 1487, 1488, 1501, 1506, 1512, 1518, 2961, 2988, 3039, 3042, 3044, 3045, 3054, 3094, 3096, 3103, 3112, 3115, 3135
Zero-point energy: 5.324 eV
Entropy at 298.15 K (vibrations below 60 cm^-1 counted as 60): 385.6 J/(mol K)
Rotational constants (GHz): 2.188, 1.395, 0.912

**CC[C@@H]1OCCC[C@H]1N, C7H15NO**

Frequencies (harmonic, cm-1): 92, 114, 176, 201, 234, 255, 293, 342, 393, 434, 444, 465, 530, 589, 768, 841, 864, 872, 911, 935, 946, 992, 1037, 1065, 1069, 1105, 1120, 1146, 1157, 1199, 1211, 1244, 1278, 1294, 1310, 1326, 1343, 1350, 1383, 1399, 1404, 1413, 1416, 1437, 1485, 1486, 1497, 1504, 1510, 1517, 1660, 2958, 2971, 2982, 3022, 3034, 3041, 3042, 3068, 3083, 3091, 3106, 3112, 3138, 3505, 3590
Zero-point energy: 6.001 eV
Entropy at 298.15 K (vibrations below 60 cm^-1 counted as 60): 392.0 J/(mol K)
Rotational constants (GHz): 2.205, 1.402, 0.917

**CCC1OCCCO1, C6H12O2**

Frequencies (harmonic, cm-1): 89, 141, 200, 242, 269, 350, 394, 468, 488, 552, 644, 774, 874, 903, 910, 937, 955, 997, 1036, 1089, 1103, 1137, 1144, 1192, 1212, 1246, 1274, 1295, 1322, 1348, 1376, 1383, 1412, 1416, 1421, 1447, 1476, 1489, 1505, 1507, 1515, 1520, 2921, 2982, 2987, 3043, 3052, 3062, 3104, 3107, 3117, 3119, 3121, 3137
Zero-point energy: 4.885 eV
Entropy at 298.15 K (vibrations below 60 cm^-1 counted as 60): 362.1 J/(mol K)
Rotational constants (GHz): 4.227, 1.478, 1.179